**Enthalpies of isomers, computed (isolated molecules, 298.15 K)**

C10H17NO2 (±2 kJ/mol)

isomer	enthalpy above the lowest of these (kJ/mol)
CC(=O)C[C@@H]1CC[C@@H](C(N)=O)CC1	0
CC(=O)N[C@H]1CCC[C@@H](C(C)=O)C1	9
CC(=O)N[C@@H]1CC[C@@H](C(C)=O)CC1	12
CC(=O)C[C@H]1CC[C@@H](NC(C)=O)C1	24
CN(C)[C@H]1C=CCC[C@@H]1CC(=O)O	109
COC[C@H]1CCC=C[C@@H]1NC(C)=O	126
COC(=O)[C@H]1CCC=C[C@@H]1N(C)C	158
COC(=O)[C@H]1C=CCC[C@@H]1N(C)C	162

C6H8N2OS (±0.8 kJ/mol)

isomer	enthalpy above the lowest of these (kJ/mol)
C#C[C@](N)(C#N)C[S@@](C)=O	0
C#C[C@](N)(C#N)C[S@](C)=O	1

C11H11FO3 (±1 kJ/mol)

isomer	enthalpy above the lowest of these (kJ/mol)
COCOC(=O)/C=C/c1ccc(F)cc1	0
COCOC(=O)/C=C\c1ccc(F)cc1	21

C8H7NO4 (±2 kJ/mol)

isomer	enthalpy above the lowest of these (kJ/mol)
CC(=O)Oc1ccncc1C(=O)O	0
CC(=O)Oc1cncc(C(=O)O)c1	2
CC(=O)Oc1cnccc1C(=O)O	8
COC(=O)c1ccncc1C(=O)O	22
COC(=O)c1cnccc1C(=O)O	24

C8H11FO (±0.8 kJ/mol)

isomer	enthalpy above the lowest of these (kJ/mol)
OCC[C@@H]1C=C[C@H](F)C=C1	0
OCC[C@@H]1C=C[C@@H](F)C=C1	1

C11H9NO3 (±1 kJ/mol)

isomer	enthalpy above the lowest of these (kJ/mol)
N#C/C=C/C(=O)OCOc1ccccc1	0
N#C/C=C\C(=O)OCOc1ccccc1	5

C9H7F3N2O3 (±1.1 kJ/mol)

isomer	enthalpy above the lowest of these (kJ/mol)
O=[N+]([O-])/C(Cc1ccc(C(F)(F)F)cc1)=N/O	0
O=[N+]([O-])/C(Cc1ccc(C(F)(F)F)cc1)=N\O	6

C10H13NO4 (±3 kJ/mol)

isomer	enthalpy above the lowest of these (kJ/mol)
Nc1ccc([C@H](O)[C@H](O)CC(=O)O)cc1	0
N[C@](O)(CCC(=O)O)Oc1ccccc1	9
CO[C@](O)(COC(C)=O)c1ccncc1	86
COCOC(=O)OCc1ccc(N)cc1	86
COc1ccc(COC(=O)OCN)cc1	89
COC(=O)C/C(=N\Cc1ccco1)OC	193
Cc1ccc([C@H](O)[C@H](O)C[N+](=O)[O-])cc1	319
COc1ccc([C@H](CO)C[N+](=O)[O-])cc1	379